## Enthalpies of isomers, computed (isolated molecules, 298.15 K)

### C14H20O2 (±0.7 kcal/mol)

| isomer | ΔH relative to the lowest isomer listed (kcal/mol) |
| --- | --- |
| COC[C@@H]1CC[C@H](c2ccc(OC)cc2)C1 | 35.8 |
| Cc1ccc(CC(=O)[C@@H](O)C(C)(C)C)cc1 | 9.8 |
| CC(C)(C)CC(=O)OCCc1ccccc1 | 0.7 |
| CCCC[C@@H](CC(=O)OC)c1ccccc1 | 6.0 |
| CC(=O)OCCc1cccc(C(C)(C)C)c1 | 0.0 |
| Cc1ccc([C@@H](O)CC(=O)CC(C)C)cc1 | 8.8 |
| Cc1ccc(O)cc1[C@@H](CO)CC1CCC1 | 32.0 |
| CC(C)(C)[C@@H](O)C(=O)CCc1ccccc1 | 10.9 |

### C14H13NO3 (±0.3 kcal/mol)

| isomer | ΔH relative to the lowest isomer listed (kcal/mol) |
| --- | --- |
| Nc1ccc(COC(=O)/C=C/c2ccco2)cc1 | 0.0 |
| Nc1ccc(COC(=O)/C=C\c2ccco2)cc1 | 3.2 |

### C15H17ClN4O2 (±0.9 kcal/mol)

| isomer | ΔH relative to the lowest isomer listed (kcal/mol) |
| --- | --- |
| O=C(Nc1nc(CO)[nH]c1Cl)N[C@@H]1CCc2ccccc2C1 | 0.0 |
| Cc1c(Cl)ccc(NO)c1/N=C(\N)c1ccc(CCO)cn1 | 54.5 |